Relaxed molecules, calculated positions (Å). Atoms in no particular order

atom,x (Å),y (Å),z (Å)
H1,2.043,-2.352,-4.094
H2,-3.145,2.899,2.819
C3,-2.161,3.302,2.559
C4,-0.820,0.606,0.486
H5,0.635,-2.689,-2.990
C6,1.110,0.660,-0.897
C7,-0.831,-1.553,1.732
H8,0.295,0.126,2.316
H9,1.861,1.334,-1.288
H10,2.214,-3.119,-1.090
C11,1.085,-0.629,-1.244
C12,1.650,-2.332,-3.089
H13,-2.290,4.074,1.795
C14,2.595,-2.590,-1.951
H15,0.354,-1.309,-0.826
H16,-1.711,3.746,3.443
H17,-2.007,2.357,0.176
H18,-0.539,-2.169,2.570
O19,0.269,1.332,-0.067
C20,-1.814,1.637,0.980
H21,2.765,-0.489,-2.608
C22,-0.383,-0.308,1.593
H23,-1.511,-1.990,1.010
C24,2.066,-1.199,-2.187
H25,3.631,-2.785,-2.186
H26,-1.309,0.026,-0.306
O27,-1.296,2.286,2.112
H28,-2.754,1.128,1.229

Bonds of each atom but hydrogen, with their lengths:
C3: H2 1.095, H13 1.094, H16 1.087, O27 1.407
C4: O19 1.421, C20 1.515, C22 1.501, H26 1.097
C6: H9 1.082, C11 1.335, O19 1.359
C7: H18 1.080, C22 1.330, H23 1.084
C11: C6 1.335, H15 1.082, C24 1.475
C12: H1 1.079, H5 1.080, C14 1.502, C24 1.507
C14: H10 1.080, C12 1.502, C24 1.507, H25 1.080
O19: C4 1.421, C6 1.359
C20: C4 1.515, H17 1.096, O27 1.404, H28 1.098
C22: C4 1.501, C7 1.330, H8 1.082
C24: C11 1.475, C12 1.507, C14 1.507, H21 1.082
O27: C3 1.407, C20 1.404

Double bonds: C6=C11, C7=C22

SMILES: C=C[C@@H](COC)O/C=C/C1CC1

Atoms in the order of the SMILES: C7, C22, C4, C20, O27, C3, O19, C6, C11, C24, C14, C12


atom,x (Å),y (Å),z (Å)
H1,-3.171,-2.327,0.993
H2,1.312,-0.414,-0.279
C3,-0.884,0.980,0.329
C4,-1.915,-0.766,1.828
C5,-0.710,0.062,1.470
C6,2.399,1.314,-0.931
H7,2.026,-0.801,-2.635
H8,-1.721,-1.302,2.758
H9,0.524,-0.699,3.001
H10,-1.469,-2.446,0.538
H11,0.983,0.516,-3.172
H12,-0.364,1.849,-1.483
H13,3.320,0.777,-1.163
C14,0.432,-0.020,2.164
C15,-2.289,-1.750,0.722
H16,2.300,2.133,-1.645
H17,-1.803,1.559,0.342
H18,2.495,1.747,0.064
H19,-2.496,-1.226,-0.210
H20,-2.761,-0.098,2.013
C21,-0.072,1.127,-0.725
H22,0.271,-0.942,-2.476
C23,1.194,0.379,-1.019
H24,1.284,0.598,1.922
C25,1.112,-0.252,-2.407

Bonds of each atom but hydrogen, with their lengths:
C3: C5 1.475, H17 1.086, C21 1.339
C4: C5 1.505, H8 1.091, C15 1.527, H20 1.094
C5: C3 1.475, C4 1.505, C14 1.339
C6: H13 1.091, H16 1.091, H18 1.089, C23 1.528
C14: C5 1.339, H9 1.082, H24 1.080
C15: H1 1.088, C4 1.527, H10 1.091, H19 1.089
C21: C3 1.339, H12 1.087, C23 1.500
C23: H2 1.091, C6 1.528, C21 1.500, C25 1.527
C25: H7 1.090, H11 1.092, H22 1.090, C23 1.527

Double bonds: C3=C21, C5=C14

SMILES: C=C(/C=C\C(C)C)CC

Atoms in the order of the SMILES: C14, C5, C3, C21, C23, C25, C6, C4, C15


atom,x (Å),y (Å),z (Å)
O1,-1.361,1.630,0.083
H2,1.822,1.550,-2.849
H3,-1.886,-1.130,1.045
Si4,0.583,-1.193,1.120
O5,-0.909,-0.145,-1.745
H6,1.744,-0.505,3.203
H7,0.091,-2.464,-0.922
C8,-2.635,2.039,-0.430
O9,0.167,2.169,-1.755
C10,0.808,1.918,-3.009
H11,2.862,-1.299,2.095
H12,1.840,0.266,-0.412
C13,-1.137,-1.154,1.837
H14,-3.099,1.222,-0.977
C15,1.846,-1.324,2.490
C16,0.942,0.420,0.193
H17,-2.513,2.902,-1.081
H18,0.848,2.866,-3.534
H19,0.242,1.189,-3.584
H20,1.783,-2.678,-0.455
H21,0.521,-3.557,0.405
H22,1.727,-2.260,3.039
H23,-1.312,-2.045,2.443
H24,-3.240,2.306,0.429
C25,0.763,-2.608,-0.075
P26,-0.354,0.924,-0.908
H27,1.147,1.237,0.887
H28,-1.287,-0.279,2.470

Bonds of each atom but hydrogen, with their lengths:
O1: C8 1.433, P26 1.579
Si4: C13 1.864, C15 1.868, C16 1.895, C25 1.861
O5: P26 1.467
C8: O1 1.433, H14 1.087, H17 1.088, H24 1.084
O9: C10 1.431, P26 1.593
C10: H2 1.091, O9 1.431, H18 1.084, H19 1.087
C13: H3 1.090, Si4 1.864, H23 1.092, H28 1.090
C15: Si4 1.868, H6 1.091, H11 1.090, H22 1.092
C16: Si4 1.895, H12 1.094, P26 1.774, H27 1.091
C25: Si4 1.861, H7 1.091, H20 1.091, H21 1.091
P26: O1 1.579, O5 1.467, O9 1.593, C16 1.774

Double bond: O5=P26

SMILES: COP(=O)(C[Si](C)(C)C)OC

Atoms in the order of the SMILES: C10, O9, P26, O5, C16, Si4, C13, C15, C25, O1, C8


atom,x (Å),y (Å),z (Å)
H1,1.681,-0.478,-3.771
C2,-1.635,1.408,2.859
H3,-1.957,0.720,0.918
C4,-1.242,0.808,1.727
H5,0.995,-1.952,-2.891
C6,1.108,-0.877,-2.947
O7,1.804,-0.838,0.418
C8,-0.232,-0.574,-0.856
H9,-2.635,1.798,2.968
H10,0.786,0.349,2.353
H11,2.065,-1.010,-0.492
C12,0.088,0.270,1.528
C13,0.541,-0.077,-2.044
H14,-0.408,-1.647,-0.964
H15,0.669,0.997,-2.121
H16,-1.199,-0.080,-0.802
C17,0.533,-0.336,0.416
H18,-0.959,1.518,3.697

Bonds of each atom but hydrogen, with their lengths:
C2: C4 1.340, H9 1.079, H18 1.082
C4: C2 1.340, H3 1.083, C12 1.448
C6: H1 1.080, H5 1.082, C13 1.333
O7: H11 0.962, C17 1.367
C8: C13 1.502, H14 1.093, H16 1.087, C17 1.503
C12: C4 1.448, H10 1.084, C17 1.342
C13: C6 1.333, C8 1.502, H15 1.084
C17: O7 1.367, C8 1.503, C12 1.342

Double bonds: C2=C4, C6=C13, C12=C17

SMILES: C=C/C=C(/O)CC=C

Atoms in the order of the SMILES: C2, C4, C12, C17, O7, C8, C13, C6


atom,x (Å),y (Å),z (Å)
C1,0.056,1.713,-2.036
C2,-1.123,0.353,4.675
C3,1.179,-2.345,-3.240
H4,0.081,-1.624,-0.242
H5,0.683,2.490,-2.463
H6,-0.741,0.395,5.684
H7,1.818,-1.858,-0.052
H8,1.107,-0.260,0.194
H9,-3.513,-1.165,2.820
C10,-0.039,0.412,-2.780
Si11,1.313,-0.785,-2.221
H12,0.040,0.583,-3.856
C13,-2.682,-0.520,3.069
H14,3.134,0.275,-3.534
C15,-2.202,-0.475,4.371
H16,-2.660,-1.077,5.142
C17,1.056,-1.165,-0.414
H18,1.303,-2.134,-4.303
C19,-0.533,1.130,3.689
H20,-1.003,-0.062,-2.590
H21,-2.454,0.194,1.050
C22,2.982,0.013,-2.486
C23,-2.096,0.250,2.067
H24,0.207,-2.821,-3.105
C25,-1.025,1.078,2.387
H26,3.788,-0.660,-2.190
O27,-0.369,1.848,1.462
H28,1.944,-3.067,-2.953
H29,3.077,0.924,-1.893
C30,-0.507,1.934,-0.875
C31,-1.063,2.118,0.293
H32,0.302,1.780,3.906
H33,-2.056,2.528,0.429

Bonds of each atom but hydrogen, with their lengths:
C1: H5 1.086, C10 1.502, C30 1.309
C2: H6 1.080, C15 1.394, C19 1.387
C3: Si11 1.868, H18 1.091, H24 1.091, H28 1.090
C10: C1 1.502, Si11 1.890, H12 1.092, H20 1.091
Si11: C3 1.868, C10 1.890, C17 1.864, C22 1.869
C13: H9 1.081, C15 1.388, C23 1.393
C15: C2 1.394, C13 1.388, H16 1.080
C17: H4 1.091, H7 1.092, H8 1.091, Si11 1.864
C19: C2 1.387, C25 1.393, H32 1.080
C22: Si11 1.869, H14 1.091, H26 1.091, H29 1.091
C23: C13 1.393, H21 1.080, C25 1.391
C25: C19 1.393, C23 1.391, O27 1.371
O27: C25 1.371, C31 1.386
C30: C1 1.309, C31 1.307
C31: O27 1.386, C30 1.307, H33 1.083

Double bonds: C1=C30, C30=C31
Aromatic bonds: C2:C15, C2:C19, C13:C15, C13:C23, C19:C25, C23:C25

SMILES: C[Si](C)(C)CC=C=COc1ccccc1

Atoms in the order of the SMILES: C3, Si11, C22, C17, C10, C1, C30, C31, O27, C25, C23, C13, C15, C2, C19


atom,x (Å),y (Å),z (Å)
C1,1.727,1.090,0.848
H2,-0.311,-3.397,-0.196
H3,0.930,1.604,1.368
H4,-2.789,1.839,0.133
H5,-1.465,0.857,-1.678
C6,0.306,-2.507,-0.265
H7,-0.439,1.917,-0.716
H8,1.015,-2.651,-1.082
N9,-0.558,-1.360,-0.517
H10,2.078,-0.688,-0.389
C11,1.371,0.105,-0.183
C12,-0.993,0.981,-0.702
H13,0.868,-2.408,0.666
F14,-1.513,1.306,1.589
H15,2.664,0.973,1.377
O16,1.852,1.405,-0.536
C17,-0.063,-0.188,-0.474
H18,-2.598,0.084,0.416
C19,-2.082,1.038,0.342

Bonds of each atom but hydrogen, with their lengths:
C1: H3 1.082, C11 1.470, H15 1.082, O16 1.425
C6: H2 1.085, H8 1.091, N9 1.458, H13 1.092
N9: C6 1.458, C17 1.273
C11: C1 1.470, H10 1.082, O16 1.430, C17 1.492
C12: H5 1.091, H7 1.088, C17 1.511, C19 1.510
F14: C19 1.397
O16: C1 1.425, C11 1.430
C17: N9 1.273, C11 1.492, C12 1.511
C19: H4 1.089, C12 1.510, F14 1.397, H18 1.087

Double bond: N9=C17

SMILES: C/N=C(/CCF)[C@@H]1CO1

Atoms in the order of the SMILES: C6, N9, C17, C12, C19, F14, C11, C1, O16